# Bond dissociation enthalpies (calculated, gas phase, 298.15 K, ±2 kJ/mol)

## CC(=O)c1cc(C2CC2)[nH]n1

bond: radicals formed | bond dissociation enthalpy (kJ/mol)
- C-C: methyl radical, [CH3] + O=[C]c1cc(C2CC2)[nH]n1 | 366
- C-H: [CH2]C(=O)c1cc(C2CC2)[nH]n1 + hydrogen atom, [H] | 401
- C-H: CC(=O)c1cc([C]2CC2)[nH]n1 + hydrogen atom, [H] | 412
- N-H: CC(=O)C1=N[N]C(C2CC2)=C1 + hydrogen atom, [H] | 427
- C-C: acetyl radical, C[C]=O + [c]1cc(C2CC2)[nH]n1 | 436
- C-H: CC(=O)c1cc(C2[CH]C2)[nH]n1 + hydrogen atom, [H] | 455
- C-C: CC(=O)c1c[c][nH]n1 + [CH]1CC1 | 504
- C-H: CC(=O)c1[c]c(C2CC2)[nH]n1 + hydrogen atom, [H] | 509

## OCCC(Br)CCc1ccc(F)cc1

- C-Br: OCC[CH]CCc1ccc(F)cc1 + bromine atom, [Br] | 302
- C-C: [CH2]C(Br)CCO + [CH2]c1ccc(F)cc1 | 318
- C-C: [CH2]O + [CH2]C(Br)CCc1ccc(F)cc1 | 358
- C-C: [CH2]CO + Fc1ccc(CC[CH]Br)cc1 | 376
- C-H: OCCC(Br)C[CH]c1ccc(F)cc1 + hydrogen atom, [H] | 377
- C-C: OCC[CH]Br + [CH2]Cc1ccc(F)cc1 | 379
- C-O: hydroxyl radical, [OH] + [CH2]CC(Br)CCc1ccc(F)cc1 | 394
- C-H: O[CH]CC(Br)CCc1ccc(F)cc1 + hydrogen atom, [H] | 399
- C-H: OCCC(Br)[CH]Cc1ccc(F)cc1 + hydrogen atom, [H] | 404
- C-H: OC[CH]C(Br)CCc1ccc(F)cc1 + hydrogen atom, [H] | 406
- C-H: OCC[C](Br)CCc1ccc(F)cc1 + hydrogen atom, [H] | 410
- C-C: [CH2]CC(Br)CCO + Fc1cc[c]cc1 | 436
- O-H: [O]CCC(Br)CCc1ccc(F)cc1 + hydrogen atom, [H] | 437
- C-H: OCCC(Br)CCc1[c]cc(F)cc1 + hydrogen atom, [H] | 474
- C-H: OCCC(Br)CCc1c[c]c(F)cc1 + hydrogen atom, [H] | 479
- C-F: OCCC(Br)CCc1cc[c]cc1 + fluorine atom, [F] | 527

## CC(C)C1CCCC(c2ccccc2)N1

- C-C: isopropyl radical, C[CH]C + [CH]1CCCC(c2ccccc2)N1 | 337
- C-H: CC(C)C1CCC[C](c2ccccc2)N1 + hydrogen atom, [H] | 344
- C-C: methyl radical, [CH3] + C[CH]C1CCCC(c2ccccc2)N1 | 366
- C-H: CC(C)[C]1CCCC(c2ccccc2)N1 + hydrogen atom, [H] | 382
- N-H: CC(C)C1CCCC(c2ccccc2)[N]1 + hydrogen atom, [H] | 396
- C-H: C[C](C)C1CCCC(c2ccccc2)N1 + hydrogen atom, [H] | 402
- C-C: CC(C)C1CCC[CH]N1 + phenyl radical, [c]1ccccc1 | 405
- C-H: CC(C)C1C[CH]CC(c2ccccc2)N1 + hydrogen atom, [H] | 413
- C-H: CC(C)C1[CH]CCC(c2ccccc2)N1 + hydrogen atom, [H] | 420
- C-H: CC(C)C1CC[CH]C(c2ccccc2)N1 + hydrogen atom, [H] | 422
- C-H: [CH2]C(C)C1CCCC(c2ccccc2)N1 + hydrogen atom, [H] | 422
- C-H: CC(C)C1CCCC(c2c[c]ccc2)N1 + hydrogen atom, [H] | 470
- C-H: CC(C)C1CCCC(c2[c]cccc2)N1 + hydrogen atom, [H] | 471
- C-H: CC(C)C1CCCC(c2cc[c]cc2)N1 + hydrogen atom, [H] | 472

## O=C(NCO)c1cccc(Cl)c1

- C-H: O=C(N[CH]O)c1cccc(Cl)c1 + hydrogen atom, [H] | 388
- C-O: [CH2]NC(=O)c1cccc(Cl)c1 + hydroxyl radical, [OH] | 388
- C-Cl: O=C(NCO)c1c[c]ccc1 + chlorine atom, [Cl] | 404
- C-N: [NH]C(=O)c1cccc(Cl)c1 + [CH2]O | 406
- C-N: O=[C]c1cccc(Cl)c1 + [NH]CO | 410
- C-C: O=[C]NCO + Clc1c[c]ccc1 | 428
- N-H: O=C([N]CO)c1cccc(Cl)c1 + hydrogen atom, [H] | 450
- O-H: [O]CNC(=O)c1cccc(Cl)c1 + hydrogen atom, [H] | 452
- C-H: O=C(NCO)c1[c]ccc(Cl)c1 + hydrogen atom, [H] | 469
- C-H: O=C(NCO)c1[c]c(Cl)ccc1 + hydrogen atom, [H] | 473
- C-H: O=C(NCO)c1c[c]cc(Cl)c1 + hydrogen atom, [H] | 473
- C-H: O=C(NCO)c1cc[c]c(Cl)c1 + hydrogen atom, [H] | 480